Geometry and vibrations of C=Cc1nsnc1OC(=O)c1c[nH]c(CC)c1CCCO, C14H17N3O3S (calculated, isolated molecules, Å, at the energy minimum):

Harmonic vibrations (cm^-1): 16, 21, 35, 44, 52, 65, 82, 85, 93, 126, 145, 152, 183, 195, 217, 219, 254, 273, 292, 304, 339, 348, 377, 380, 461, 495, 520, 522, 545, 551, 600, 623, 635, 650, 667, 698, 739, 764, 770, 786, 806, 812, 823, 864, 872, 880, 889, 931, 956, 965, 1003, 1007, 1025, 1043, 1069, 1078, 1092, 1104, 1124, 1141, 1171, 1178, 1223, 1237, 1252, 1312, 1315, 1326, 1356, 1361, 1364, 1380, 1387, 1392, 1414, 1419, 1424, 1449, 1481, 1481, 1486, 1497, 1504, 1509, 1515, 1516, 1540, 1563, 1637, 1680, 1794, 3021, 3030, 3035, 3038, 3058, 3082, 3096, 3098, 3108, 3117, 3122, 3160, 3184, 3258, 3280, 3670, 3838
Zero-point energy: 188.9 kcal/mol
Entropy at 298.15 K (vibrations below 60 cm^-1 counted as 60): 639.7 J/(mol K)
Rotational constants (GHz): 0.554, 0.142, 0.125

38
C=Cc1nsnc1OC(=O)c1c[nH]c(CC)c1CCCO
H -1.289 -3.794 -4.638
C 0.079 0.400 -1.703
C 1.147 2.970 3.416
C 0.181 0.908 0.817
N 0.398 0.791 -4.927
C -1.839 -0.546 1.236
H -1.429 1.373 2.115
C 0.393 -0.082 -3.953
C -0.851 -3.640 -3.661
H 0.352 0.969 3.611
H -0.896 -4.447 -2.946
H -2.920 -0.496 1.397
C 1.205 1.466 3.149
H 0.158 -2.326 -2.367
O -1.395 -0.805 3.631
N -0.604 -1.400 -5.523
H 3.305 1.194 1.376
C 2.149 0.790 -0.325
H -1.836 1.431 0.405
H 1.998 3.482 2.965
S -0.292 0.046 -6.200
O -1.110 0.309 -1.862
C -1.276 0.876 1.157
H -1.689 -1.050 0.279
H -1.596 -2.396 2.314
N 2.393 1.068 0.978
C 0.780 0.680 -0.467
C 1.213 1.138 1.694
H 0.240 3.398 2.991
C -0.177 -1.353 -4.271
H -0.128 -1.425 2.200
C -0.274 -2.479 -3.347
H 1.155 3.175 4.486
C -1.208 -1.374 2.338
H 2.097 1.042 3.616
O 0.967 0.223 -2.752
H -2.335 -0.810 3.822
H 2.934 0.692 -1.051